Calculated enthalpies of homolysis (gas phase, 298.15 K, ±0.019 eV)

**N#CCN=C=S**

bond: radicals formed | enthalpy of homolysis (eV)
C-N: [CH2]C#N + [N]=C=S | 2.586
C-H: N#C[CH]N=C=S + [H] (hydrogen atom) | 3.628
C-C: [C]#N + [CH2]N=C=S | 4.506

**NC(=O)CN=C=S**

C-N: [CH2]C(N)=O + [N]=C=S | 3.019
C-C: N[C]=O + [CH2]N=C=S | 3.344
C-H: NC(=O)[CH]N=C=S + [H] (hydrogen atom) | 3.732
C-N: [NH2] (amino radical) + O=[C]CN=C=S | 4.335
N-H: [NH]C(=O)CN=C=S + [H] (hydrogen atom) | 5.018